## Conformers (computed, isolated molecules, atoms numbered as in the SMILES, hydrogens last, ±0.4 kJ/mol)

### CC(=O)N[C@@H]1COC[C@H]1P(C)C

conformer: shape | relative energy (kJ/mol)
1: C1-C2-N4-C5 -173°; C2-N4-C5-C6 -166°; C8-C9-P10-C11 -64° | 0.0
2: C1-C2-N4-C5 -176°; C2-N4-C5-C6 -139°; C8-C9-P10-C11 -180° | 5.2
3: C1-C2-N4-C5 173°; C2-N4-C5-C6 -83°; C8-C9-P10-C11 -67° | 5.5
4: C1-C2-N4-C5 177°; C2-N4-C5-C6 66°; C8-C9-P10-C11 -61° | 10.8
5: C1-C2-N4-C5 177°; C2-N4-C5-C6 65°; C8-C9-P10-C11 -76° | 11.9

### COC(=O)C/C(=N\O)C(=O)O

1: C1-O2-C3-O4 0°; O2-C3-C5-C6 168°; C3-C5-C6-N7 101°; C6-N7-O8-H17 -179°; C5-C6-C9-O10 -3°; hydrogen bond O11-H···N7 2.05 Å | 0.0
2: C1-O2-C3-O4 -3°; O2-C3-C5-C6 -21°; C3-C5-C6-N7 116°; C6-N7-O8-H17 179°; C5-C6-C9-O10 -2°; hydrogen bond O11-H···N7 2.04 Å | 2.2
3: C1-O2-C3-O4 -1°; O2-C3-C5-C6 -175°; C3-C5-C6-N7 -103°; C6-N7-O8-H17 180°; C5-C6-C9-O10 8° | 5.3
4: C1-O2-C3-O4 2°; O2-C3-C5-C6 26°; C3-C5-C6-N7 -119°; C6-N7-O8-H17 180°; C5-C6-C9-O10 2° | 7.8
5: C1-O2-C3-O4 1°; O2-C3-C5-C6 -172°; C3-C5-C6-N7 -114°; C6-N7-O8-H17 180°; C5-C6-C9-O10 -168° | 13.6

### C#C[C@@]12NCCC[C@@H]1OC[C@@H]2NN

1: C10-C11-N12-N13 157°; C11-N12-N13-H27 82°; C2 on C3 axial; C11 on C3 equatorial; O9 on C8 axial | 0.0
2: C10-C11-N12-N13 73°; C11-N12-N13-H27 153°; C2 on C3 axial; C11 on C3 equatorial; O9 on C8 axial | 4.0
3: C10-C11-N12-N13 74°; C11-N12-N13-H27 -32°; C2 on C3 axial; C11 on C3 equatorial; O9 on C8 axial | 4.1
4: C10-C11-N12-N13 -55°; C11-N12-N13-H27 99°; C2 on C3 axial; C11 on C3 equatorial; O9 on C8 axial; hydrogen bond N13-H···N4 2.17 Å | 4.6
5: C10-C11-N12-N13 74°; C11-N12-N13-H27 83°; C2 on C3 axial; C11 on C3 equatorial; O9 on C8 axial | 4.8

### C#C[C@@]12NCCC[C@H]1OC[C@H]2NN

1: C10-C11-N12-N13 178°; C11-N12-N13-H27 -30°; C2 on C3 axial; C11 on C3 equatorial; O9 on C8 equatorial | 0.0
2: C10-C11-N12-N13 -173°; C11-N12-N13-H27 165°; C2 on C3 axial; C11 on C3 equatorial; O9 on C8 equatorial | 0.7
3: C10-C11-N12-N13 -179°; C11-N12-N13-H27 -154°; C2 on C3 axial; C11 on C3 equatorial; O9 on C8 equatorial | 2.6
4: C10-C11-N12-N13 61°; C11-N12-N13-H27 30°; C2 on C3 axial; C11 on C3 equatorial; O9 on C8 equatorial | 8.4
5: C10-C11-N12-N13 -73°; C11-N12-N13-H27 154°; C2 on C3 axial; C11 on C3 equatorial; O9 on C8 equatorial | 14.8